Calculated conformers (isolated molecules, atoms numbered as in the SMILES, hydrogens last, from a machine-learned potential, ±0.1 kcal/mol):

COC[C@H](O)[C@H](O)S(C)(=O)=O

{"conformer": "1", "shape": "C1-O2-C3-C4 172°; O2-C3-C4-O5 68°; C3-C4-O5-H18 -66°; C3-C4-C6-O7 65°; C4-C6-O7-H20 -48°; hydrogen bond O7-H···O2 1.87 Å", "delta_e_kcal_per_mol": 0.00}
{"conformer": "2", "shape": "C1-O2-C3-C4 -179°; O2-C3-C4-O5 -167°; C3-C4-O5-H18 -178°; C3-C4-C6-O7 -42°; C4-C6-O7-H20 -8°; hydrogen bond O5-H···O11 2.06 Å; hydrogen bond O7-H···O2 1.88 Å", "delta_e_kcal_per_mol": 1.72}
{"conformer": "3", "shape": "C1-O2-C3-C4 163°; O2-C3-C4-O5 42°; C3-C4-O5-H18 -46°; C3-C4-C6-O7 172°; C4-C6-O7-H20 -37°; hydrogen bond O5-H···O2 2.11 Å; hydrogen bond O7-H···O5 2.07 Å", "delta_e_kcal_per_mol": 2.44}
{"conformer": "4", "shape": "C1-O2-C3-C4 -177°; O2-C3-C4-O5 58°; C3-C4-O5-H18 -52°; C3-C4-C6-O7 -72°; C4-C6-O7-H20 -165°; hydrogen bond O7-H···O11 2.16 Å", "delta_e_kcal_per_mol": 2.53}

COC[C@H](O)[C@H](O)c1ccc(F)cc1

{"conformer": "1", "shape": "C1-O2-C3-C4 178°; O2-C3-C4-O5 71°; C3-C4-O5-H21 -88°; C3-C4-C6-O7 73°; C4-C6-O7-H23 -52°; hydrogen bond O5-H···O7 2.20 Å; hydrogen bond O7-H···O2 1.90 Å", "delta_e_kcal_per_mol": 0.00}
{"conformer": "2", "shape": "C1-O2-C3-C4 -180°; O2-C3-C4-O5 71°; C3-C4-O5-H21 -87°; C3-C4-C6-O7 72°; C4-C6-O7-H23 -52°; hydrogen bond O5-H···O7 2.21 Å; hydrogen bond O7-H···O2 1.90 Å", "delta_e_kcal_per_mol": 0.01}
{"conformer": "3", "shape": "C1-O2-C3-C4 -179°; O2-C3-C4-O5 -179°; C3-C4-O5-H21 -177°; C3-C4-C6-O7 -70°; C4-C6-O7-H23 45°; hydrogen bond O7-H···O2 1.90 Å", "delta_e_kcal_per_mol": 0.92}
{"conformer": "4", "shape": "C1-O2-C3-C4 -176°; O2-C3-C4-O5 179°; C3-C4-O5-H21 -174°; C3-C4-C6-O7 173°; C4-C6-O7-H23 -176°", "delta_e_kcal_per_mol": 1.32}
{"conformer": "5", "shape": "C1-O2-C3-C4 173°; O2-C3-C4-O5 -61°; C3-C4-O5-H21 50°; C3-C4-C6-O7 174°; C4-C6-O7-H23 -37°; hydrogen bond O7-H···O5 2.11 Å", "delta_e_kcal_per_mol": 1.81}

COC[C@H](O)[C@@H](O)c1ccc(F)cc1

{"conformer": "1", "shape": "C1-O2-C3-C4 -175°; O2-C3-C4-O5 59°; C3-C4-O5-H21 -43°; C3-C4-C6-O7 177°; C4-C6-O7-H23 -42°; hydrogen bond O5-H···O2 2.25 Å; hydrogen bond O7-H···O5 2.16 Å", "delta_e_kcal_per_mol": 0.00}
{"conformer": "2", "shape": "C1-O2-C3-C4 177°; O2-C3-C4-O5 -55°; C3-C4-O5-H21 47°; C3-C4-C6-O7 177°; C4-C6-O7-H23 -45°; hydrogen bond O5-H···O2 2.21 Å; hydrogen bond O7-H···O5 2.16 Å", "delta_e_kcal_per_mol": 0.50}
{"conformer": "3", "shape": "C1-O2-C3-C4 -82°; O2-C3-C4-O5 -51°; C3-C4-O5-H21 36°; C3-C4-C6-O7 174°; C4-C6-O7-H23 -46°; hydrogen bond O5-H···O2 2.17 Å; hydrogen bond O7-H···O5 2.16 Å", "delta_e_kcal_per_mol": 1.60}
{"conformer": "4", "shape": "C1-O2-C3-C4 175°; O2-C3-C4-O5 -54°; C3-C4-O5-H21 41°; C3-C4-C6-O7 67°; C4-C6-O7-H23 41°; hydrogen bond O5-H···O2 2.17 Å; hydrogen bond O7-H···O5 2.12 Å", "delta_e_kcal_per_mol": 1.80}
{"conformer": "5", "shape": "C1-O2-C3-C4 -88°; O2-C3-C4-O5 73°; C3-C4-O5-H21 -169°; C3-C4-C6-O7 177°; C4-C6-O7-H23 -172°; hydrogen bond O5-H···O7 2.15 Å", "delta_e_kcal_per_mol": 1.88}